Computed enthalpies of isomers (gas phase, 298.15 K):

**C12H14OS (±1 kJ/mol)**

isomer	relative enthalpy (kJ/mol)
CSCC(=O)/C=C/Cc1ccccc1	0
CSCC(=O)/C=C\Cc1ccccc1	8

**C10H12N2O4S (±3 kJ/mol)**

isomer	relative enthalpy (kJ/mol)
CC(=O)CNS(=O)(=O)c1cccc(C(N)=O)c1	0
O=C(N[C@@H]1CCCCS1)OC(=O)c1cnco1	5
O=C(Oc1csc([N+](=O)[O-])n1)C1CCCCC1	289